# Electron affinities of radicals, calculated (isolated molecules, 298.15 K, from a machine-learned potential, ±0.5 kcal/mol)

radical: anion; electron affinity (kcal/mol)
CC(=O)NCC(O)[CH]C#N: CC(=O)NCC(O)[CH-]C#N; 50.2
[CH2]C(=O)NCC(O)CC#N: [CH2-]C(=O)NCC(O)CC#N; 55.3
CC(=O)NCC([O])CC#N: CC(=O)NCC([O-])CC#N; 73.2
CC(=O)[N]CC(O)CC#N: CC(=O)[N-]CC(O)CC#N; 80.1